Computed geometry (isolated molecules, Å, at the energy minimum)

**C[C@@H]1[C@@H](C(N)=O)CN[C@H](C=O)[C@@]1(C(F)F)[Si](C)(C)C, C12H22F2N2O2Si**

41
C[C@@H]1[C@@H](C(N)=O)CN[C@H](C=O)[C@@]1(C(F)F)[Si](C)(C)C
C 1.956 0.974 -0.181
C 0.999 -0.172 0.152
C 1.619 -1.505 -0.284
C 2.945 -1.705 0.421
N 3.976 -2.108 -0.366
O 3.071 -1.545 1.622
C 0.693 -2.653 0.127
N -0.637 -2.527 -0.410
C -1.293 -1.271 -0.137
C -2.604 -1.289 -0.914
O -2.829 -2.090 -1.786
C -0.456 0.046 -0.374
C -0.439 0.437 -1.835
F -0.039 -0.586 -2.651
F -1.699 0.777 -2.255
Si -1.216 1.538 0.622
C -0.459 1.576 2.330
C -0.927 3.167 -0.256
C -3.067 1.419 0.866
H 2.209 0.990 -1.243
H 1.551 1.948 0.085
H 2.882 0.844 0.377
H 0.935 -0.241 1.240
H 1.760 -1.522 -1.367
H 4.851 -2.334 0.071
H 3.857 -2.271 -1.346
H 1.104 -3.612 -0.189
H 0.640 -2.664 1.219
H -0.679 -2.723 -1.401
H -1.566 -1.265 0.928
H -3.354 -0.541 -0.634
H 0.205 1.287 -2.050
H -0.629 0.640 2.867
H 0.613 1.768 2.327
H -0.940 2.371 2.904
H -1.392 3.958 0.335
H -1.404 3.171 -1.237
H 0.122 3.431 -0.385
H -3.385 0.509 1.375
H -3.619 1.510 -0.069
H -3.357 2.260 1.500

Rotational constants (GHz): 0.469, 0.296, 0.242

**C[C@@H]1[C@@H](C(N)=O)CN[C@H](C=O)[C@]1(C(F)F)[Si](C)(C)C, C12H22F2N2O2Si**

41
C[C@@H]1[C@@H](C(N)=O)CN[C@H](C=O)[C@]1(C(F)F)[Si](C)(C)C
C 1.099 -2.102 -0.137
C 0.053 -1.130 -0.681
C 0.695 -0.266 -1.783
C 1.266 -1.113 -2.909
N 0.387 -1.928 -3.554
O 2.443 -1.071 -3.215
C -0.261 0.792 -2.330
N -0.802 1.540 -1.213
C -1.609 0.683 -0.378
C -2.621 1.517 0.381
O -2.851 2.665 0.079
C -0.666 -0.265 0.408
C -1.467 -1.230 1.262
F -2.472 -1.825 0.549
F -2.085 -0.590 2.303
Si 0.519 0.725 1.590
C 1.020 -0.409 2.998
C -0.373 2.194 2.317
C 2.082 1.368 0.795
H 1.491 -2.716 -0.946
H 1.941 -1.569 0.302
H 0.695 -2.779 0.613
H -0.743 -1.723 -1.148
H 1.556 0.250 -1.368
H 0.721 -2.446 -4.346
H -0.597 -1.902 -3.370
H 0.281 1.465 -2.993
H -1.059 0.310 -2.918
H -1.355 2.335 -1.509
H -2.261 0.026 -0.990
H -3.199 1.009 1.162
H -0.866 -2.025 1.695
H 0.166 -0.713 3.604
H 1.706 0.135 3.651
H 1.539 -1.305 2.659
H 0.286 2.646 3.061
H -0.593 2.951 1.566
H -1.299 1.922 2.822
H 2.751 0.591 0.428
H 2.622 1.926 1.565
H 1.858 2.054 -0.020

Rotational constants (GHz): 0.465, 0.280, 0.266

**NC(=O)c1ccc([N+](=O)[O-])cn1, C6H5N3O3**

17
NC(=O)c1ccc([N+](=O)[O-])cn1
N -1.133 1.368 -2.700
C -1.688 0.941 -1.550
O -2.874 1.001 -1.284
C -0.704 0.356 -0.569
C -1.182 -0.116 0.649
C -0.277 -0.652 1.550
C 1.053 -0.680 1.167
N 2.057 -1.232 2.081
O 1.666 -1.644 3.161
O 3.218 -1.242 1.700
C 1.457 -0.190 -0.067
N 0.583 0.325 -0.929
H -0.141 1.290 -2.827
H -1.722 1.780 -3.399
H -2.239 -0.051 0.856
H -0.572 -1.036 2.514
H 2.498 -0.217 -0.352

Rotational constants (GHz): 3.000, 0.494, 0.424

**CC(=O)N/C=C/CS(C)(=O)=O, C6H11NO3S**

22
CC(=O)N/C=C/CS(C)(=O)=O
C 3.947 0.944 0.800
C 2.467 1.081 1.045
O 1.971 2.066 1.551
N 1.706 0.013 0.629
C 0.322 -0.003 0.759
C -0.454 -1.018 0.372
C -1.934 -0.981 0.524
S -2.784 -1.021 -1.047
C -2.364 0.522 -1.797
O -4.192 -1.021 -0.779
O -2.201 -2.071 -1.834
H 4.212 1.551 -0.064
H 4.254 -0.083 0.615
H 4.478 1.336 1.662
H 2.165 -0.781 0.219
H -0.069 0.895 1.216
H -0.030 -1.902 -0.089
H -2.328 -1.866 1.029
H -2.281 -0.096 1.055
H -2.850 0.516 -2.769
H -1.286 0.586 -1.909
H -2.751 1.333 -1.186

Rotational constants (GHz): 2.687, 0.343, 0.336

**C=C[C@@H]([C@@H](N[C@H]1CCCCO1)C(C)=O)[Si](C)(C)c1c[nH]cn1, C16H27N3O2Si**

49
C=C[C@@H]([C@@H](N[C@H]1CCCCO1)C(C)=O)[Si](C)(C)c1c[nH]cn1
C 3.366 -0.087 -1.986
C 2.541 0.319 -1.019
C 1.047 0.243 -1.080
C 0.528 -0.808 -0.076
N -0.929 -0.797 -0.052
C -1.507 -1.352 1.128
C -3.018 -1.409 1.017
C -3.625 -2.044 2.264
C -2.961 -3.386 2.549
C -1.454 -3.212 2.586
O -0.974 -2.660 1.369
C 1.062 -2.185 -0.492
C 2.133 -2.814 0.349
O 0.622 -2.707 -1.493
Si 0.194 1.920 -0.771
C -1.485 2.031 -1.572
C 0.090 2.253 1.064
C 1.212 3.298 -1.514
C 2.367 3.351 -2.254
N 2.590 4.676 -2.534
C 1.579 5.383 -1.962
N 0.732 4.602 -1.345
H 2.983 -0.510 -2.906
H 4.440 -0.008 -1.880
H 2.970 0.725 -0.106
H 0.757 -0.105 -2.079
H 0.884 -0.561 0.927
H -1.265 -1.293 -0.872
H -1.218 -0.721 1.982
H -3.267 -2.005 0.135
H -3.402 -0.400 0.861
H -3.470 -1.379 3.118
H -4.702 -2.161 2.144
H -3.210 -4.102 1.763
H -3.306 -3.799 3.498
H -0.940 -4.163 2.711
H -1.173 -2.556 3.421
H 2.452 -3.754 -0.091
H 2.981 -2.133 0.432
H 1.736 -2.981 1.350
H -1.452 1.668 -2.600
H -2.222 1.447 -1.025
H -1.796 3.077 -1.597
H -0.627 1.593 1.552
H -0.228 3.285 1.217
H 1.060 2.133 1.550
H 3.034 2.579 -2.591
H 3.358 5.053 -3.057
H 1.516 6.455 -2.030

Rotational constants (GHz): 0.482, 0.146, 0.122